Bond lengths and angles (computed, gas phase, atoms numbered as in the SMILES, hydrogens last):

C1C[C@@H]2N[C@H]3NCSC[C@@H]3COC[C@H]2O1

bond	length (Å)
C1-C2	1.514
C2-C3	1.528
C3-N4	1.454
N4-C5	1.452
C5-N6	1.461
N6-C7	1.438
C7-S8	1.822
S8-C9	1.803
C9-C10	1.531
C10-C11	1.526
C11-O12	1.421
O12-C13	1.413
C13-C14	1.522
C14-O15	1.427
O15-C1	1.431
C14-C3	1.531
C10-C5	1.542

angle	value (degrees)
C2-C1-O15	105.3
C1-C2-C3	101.7
C2-C3-N4	111.7
C2-C3-C14	101.4
N4-C3-C14	115.2
C3-N4-C5	122.3
N4-C5-N6	105.9
N4-C5-C10	115.8
N6-C5-C10	113.2
C5-N6-C7	114.3
N6-C7-S8	114.9
C7-S8-C9	94.7
S8-C9-C10	113.4
C9-C10-C11	108.3

C1C[C@@H]2[C@@H]3CC[C@@H]3CN[C@@H]2C1

bond	length (Å)
C1-C2	1.529
C2-C3	1.540
C3-C4	1.520
C4-C5	1.550
C5-C6	1.545
C6-C7	1.546
C7-C8	1.518
C8-N9	1.460
N9-C10	1.459
C10-C11	1.528
C11-C1	1.526
C10-C3	1.559
C7-C4	1.559

angle	value (degrees)
C2-C1-C11	102.4
C1-C2-C3	104.9
C2-C3-C4	113.5
C2-C3-C10	105.3
C4-C3-C10	113.6
C3-C4-C5	119.0
C3-C4-C7	116.5
C5-C4-C7	89.3
C4-C5-C6	89.3
C5-C6-C7	90.0
C6-C7-C8	113.8
C6-C7-C4	88.9
C8-C7-C4	111.8
C7-C8-N9	108.9

C1C[C@@H]2[C@@H]3CC[C@@H]3CN[C@H]2C1

bond	length (Å)
C1-C2	1.554
C2-C3	1.525
C3-C4	1.509
C4-C5	1.548
C5-C6	1.548
C6-C7	1.547
C7-C8	1.529
C8-N9	1.464
N9-C10	1.451
C10-C11	1.518
C11-C1	1.549
C10-C3	1.520
C7-C4	1.555

angle	value (degrees)
C2-C1-C11	106.1
C1-C2-C3	103.8
C2-C3-C4	120.3
C2-C3-C10	102.3
C4-C3-C10	112.3
C3-C4-C5	122.8
C3-C4-C7	115.2
C5-C4-C7	88.3
C4-C5-C6	87.7
C5-C6-C7	88.6
C6-C7-C8	111.7
C6-C7-C4	87.5
C8-C7-C4	112.7
C7-C8-N9	111.6

C1C[C@@H]2[C@@H]3CC[C@H]3CN[C@H]2C1

bond	length (Å)
C1-C2	1.558
C2-C3	1.521
C3-C4	1.523
C4-C5	1.546
C5-C6	1.559
C6-C7	1.543
C7-C8	1.516
C8-N9	1.496
N9-C10	1.458
C10-C11	1.517
C11-C1	1.557
C10-C3	1.531
C7-C4	1.527

angle	value (degrees)
C2-C1-C11	106.5
C1-C2-C3	102.1
C2-C3-C4	125.9
C2-C3-C10	100.6
C4-C3-C10	107.0
C3-C4-C5	134.0
C3-C4-C7	112.4
C5-C4-C7	87.3
C4-C5-C6	86.0
C5-C6-C7	86.3
C6-C7-C8	130.7
C6-C7-C4	87.3
C8-C7-C4	112.5
C7-C8-N9	107.6

C1C[C@@H]2[C@H]3CC[C@@H]3CN[C@@H]2C1

bond	length (Å)
C1-C2	1.542
C2-C3	1.524
C3-C4	1.507
C4-C5	1.544
C5-C6	1.560
C6-C7	1.544
C7-C8	1.509
C8-N9	1.474
N9-C10	1.468
C10-C11	1.539
C11-C1	1.543
C10-C3	1.558
C7-C4	1.525

angle	value (degrees)
C2-C1-C11	105.8
C1-C2-C3	104.7
C2-C3-C4	115.3
C2-C3-C10	102.3
C4-C3-C10	105.2
C3-C4-C5	130.8
C3-C4-C7	112.2
C5-C4-C7	87.7
C4-C5-C6	86.3
C5-C6-C7	86.5
C6-C7-C8	131.6
C6-C7-C4	87.5
C8-C7-C4	110.9
C7-C8-N9	108.4

C1C[C@@H]2NCC[C@@H]3NCC[C@@]23C1

bond	length (Å)
C1-C2	1.545
C2-C3	1.522
C3-N4	1.466
N4-C5	1.461
C5-C6	1.529
C6-C7	1.509
C7-N8	1.461
N8-C9	1.485
C9-C10	1.558
C10-C11	1.527
C11-C12	1.540
C12-C1	1.548
C11-C3	1.522
C11-C7	1.526

angle	value (degrees)
C2-C1-C12	106.2
C1-C2-C3	104.5
C2-C3-N4	108.9
C2-C3-C11	103.6
N4-C3-C11	106.6
C3-N4-C5	114.5
N4-C5-C6	110.4
C5-C6-C7	106.6
C6-C7-N8	118.8
C6-C7-C11	113.1
N8-C7-C11	105.2
C7-N8-C9	103.6
N8-C9-C10	107.7
C9-C10-C11	102.5